Computed effects of one substituent (isolated molecules, 298.15 K, ±0.5 kcal/mol):

Bond dissociation enthalpy

substituent: molecule; product; bond dissociation enthalpy (kcal/mol)
- H: OCCCc1ccccc1; [CH2]CCO + [c]1ccccc1; 103.1
- isopropyl: CC(C)c1cccc(CCCO)c1; CC(C)c1c[c]ccc1 + [CH2]CCO; 103.4
- acetoxy: CC(=O)Oc1cccc(CCCO)c1; CC(=O)Oc1c[c]ccc1 + [CH2]CCO; 106.0
- trifluoromethyl: OCCCc1cccc(C(F)(F)F)c1; [CH2]CCO + FC(F)(F)c1c[c]ccc1; 104.7
- methoxy: COc1cccc(CCCO)c1; COc1c[c]ccc1 + [CH2]CCO; 103.4
- fluoro: OCCCc1cccc(F)c1; [CH2]CCO + Fc1c[c]ccc1; 104.0
- formyl: O=Cc1cccc(CCCO)c1; O=Cc1c[c]ccc1 + [CH2]CCO; 104.1
- aminomethyl: NCc1cccc(CCCO)c1; NCc1c[c]ccc1 + [CH2]CCO; 103.5
- bromo: OCCCc1cccc(Br)c1; [CH2]CCO + Brc1c[c]ccc1; 104.1
- benzyl: OCCCc1cccc(Cc2ccccc2)c1; [CH2]CCO + [c]1cccc(Cc2ccccc2)c1; 103.6
- silyl: OCCCc1cccc([SiH3])c1; [CH2]CCO + [SiH3]c1c[c]ccc1; 103.5
- 2-furyl: OCCCc1cccc(-c2ccco2)c1; [CH2]CCO + [c]1cccc(-c2ccco2)c1; 103.8
- mercapto: OCCCc1cccc(S)c1; [CH2]CCO + Sc1c[c]ccc1; 103.8
- vinyl: C=Cc1cccc(CCCO)c1; C=Cc1c[c]ccc1 + [CH2]CCO; 103.7

Deprotonation enthalpy

substituent: molecule; product; deprotonation enthalpy (kcal/mol)
- amino: NCS(=O)(=O)NCF; N[CH-]S(=O)(=O)NCF; 366.5
- methoxy: COCS(=O)(=O)NCF; CO[CH-]S(=O)(=O)NCF; 366.2
- hydroxymethyl: O=S(=O)(CCO)NCF; O=S(=O)([CH-]CO)NCF; 358.4
- mercapto: O=S(=O)(CS)NCF; O=S(=O)([CH-]S)NCF; 352.8
- ethyl: CCCS(=O)(=O)NCF; CC[CH-]S(=O)(=O)NCF; 365.8
- fluoro: O=S(=O)(CF)NCF; O=S(=O)([CH-]F)NCF; 363.9
- isopropyl: CC(C)CS(=O)(=O)NCF; CC(C)[CH-]S(=O)(=O)NCF; 364.9
- nitro: O=[N+]([O-])CS(=O)(=O)NCF; O=[N+]([O-])[CH-]S(=O)(=O)NCF; 327.2
- vinyl: C=CCS(=O)(=O)NCF; C=C[CH-]S(=O)(=O)NCF; 353.4
- carboxy: O=C(O)CS(=O)(=O)NCF; O=C(O)[CH-]S(=O)(=O)NCF; 336.2
- bromo: O=S(=O)(CBr)NCF; O=S(=O)([CH-]Br)NCF; 353.9
- acetoxy: CC(=O)OCS(=O)(=O)NCF; CC(=O)O[CH-]S(=O)(=O)NCF; 360.7
- H: CS(=O)(=O)NCF; [CH2-]S(=O)(=O)NCF; 364.6
- carbamoyl: NC(=O)CS(=O)(=O)NCF; NC(=O)[CH-]S(=O)(=O)NCF; 342.3
- methyl: CCS(=O)(=O)NCF; C[CH-]S(=O)(=O)NCF; 367.3
- methylsulfonyl: CS(=O)(=O)CS(=O)(=O)NCF; CS(=O)(=O)[CH-]S(=O)(=O)NCF; 335.7
- benzyl: O=S(=O)(CCc1ccccc1)NCF; O=S(=O)([CH-]Cc1ccccc1)NCF; 363.4
- methoxycarbonyl: COC(=O)CS(=O)(=O)NCF; COC(=O)[CH-]S(=O)(=O)NCF; 340.8
- acetamido: CC(=O)NCS(=O)(=O)NCF; CC(=O)N[CH-]S(=O)(=O)NCF; 354.4
- cyano: N#CCS(=O)(=O)NCF; N#C[CH-]S(=O)(=O)NCF; 336.7
- aminomethyl: NCCS(=O)(=O)NCF; NC[CH-]S(=O)(=O)NCF; 362.1
- chloro: O=S(=O)(CCl)NCF; O=S(=O)([CH-]Cl)NCF; 355.7
- formyl: O=CCS(=O)(=O)NCF; O=C[CH-]S(=O)(=O)NCF; 331.5
- methylthio: CSCS(=O)(=O)NCF; CS[CH-]S(=O)(=O)NCF; 354.5
- phenyl: O=S(=O)(Cc1ccccc1)NCF; O=S(=O)([CH-]c1ccccc1)NCF; 352.8
- cyclopropyl: O=S(=O)(CC1CC1)NCF; O=S(=O)([CH-]C1CC1)NCF; 364.6
- ethynyl: C#CCS(=O)(=O)NCF; C#C[CH-]S(=O)(=O)NCF; 348.2
- acetyl: CC(=O)CS(=O)(=O)NCF; CC(=O)[CH-]S(=O)(=O)NCF; 336.1
- dimethylamino: CN(C)CS(=O)(=O)NCF; CN(C)[CH-]S(=O)(=O)NCF; 366.7
- tert-butyl: CC(C)(C)CS(=O)(=O)NCF; CC(C)(C)[CH-]S(=O)(=O)NCF; 363.7
- trifluoromethyl: O=S(=O)(CC(F)(F)F)NCF; O=S(=O)([CH-]C(F)(F)F)NCF; 345.1
- hydroxy: O=S(=O)(CO)NCF; O=S(=O)([CH-]O)NCF; 367.9

Imine formation with methylamine with CN

substituent: molecule; product; reaction enthalpy (kcal/mol)
- 4-nitrophenyl: O=CC(CS)c1ccc([N+](=O)[O-])cc1; CN=CC(CS)c1ccc([N+](=O)[O-])cc1 + O; -6.3
- dimethylamino: CN(C)C(C=O)CS; CN=CC(CS)N(C)C + O; -5.8
- isopropyl: CC(C)C(C=O)CS; CN=CC(CS)C(C)C + O; -5.0
- aminomethyl: NCC(C=O)CS; CN=CC(CN)CS + O; -4.7
- propynyl: CC#CC(C=O)CS; CC#CC(C=NC)CS + O; -5.2
- H: O=CCCS; CN=CCCS + O; -5.2
- 2-thienyl: O=CC(CS)c1cccs1; CN=CC(CS)c1cccs1 + O; -5.8